Calculated enthalpies of isomers (gas phase, 298.15 K):

C9H20ClF2N6PSSi (±0.3 kcal/mol):

| isomer | relative enthalpy (kcal/mol) |
| --- | --- |
| CN(CC(F)(F)Cl)c1nnn([Si@@](C)(CN)[C@@H](S)P(C)C)n1 | 0.6 |
| CN(CC(F)(F)Cl)c1nnn([Si@@](C)(CN)[C@H](S)P(C)C)n1 | 0.0 |

C9H10FNO4 (±0.2 kcal/mol):

| isomer | relative enthalpy (kcal/mol) |
| --- | --- |
| O=[N+]([O-])c1ccc([C@@H](O)[C@H](O)CF)cc1 | 0.3 |
| O=[N+]([O-])c1ccc([C@@H](O)[C@@H](O)CF)cc1 | 0.0 |

C5H11BO5S (±0.2 kcal/mol):

| isomer | relative enthalpy (kcal/mol) |
| --- | --- |
| CC(=O)O[C@@H](C[S@](C)=O)B(O)O | 0.7 |
| CC(=O)O[C@@H](C[S@@](C)=O)B(O)O | 0.0 |

C12H18FNOSi (±0.7 kcal/mol):

| isomer | relative enthalpy (kcal/mol) |
| --- | --- |
| C[Si](C)(C)CC(=N)OCc1ccc(F)cc1 | 11.6 |
| C[Si](C)(C)CN(C=O)Cc1ccc(F)cc1 | 9.2 |
| C[Si](C)(C)CNC(=O)Cc1ccc(F)cc1 | 0.0 |

C4H9FN2 (±0.17 kcal/mol):

| isomer | relative enthalpy (kcal/mol) |
| --- | --- |
| NCC/C=N\CF | 5.8 |
| NCC/C=N/CF | 0.0 |

C12H18N2O4S2 (±0.3 kcal/mol):

| isomer | relative enthalpy (kcal/mol) |
| --- | --- |
| NC(=O)[C@@H]1C[C@@]23SCCC[C@H]2NCO[C@]3(C(=O)O)CS1 | 16.2 |
| NC(=O)[C@@H]1C[C@]23SCCC[C@@H]2NCO[C@]3(C(=O)O)CS1 | 6.9 |
| NC(=O)[C@@H]1C[C@@]23SCCC[C@H]2NCO[C@@]3(C(=O)O)CS1 | 3.1 |
| NC(=O)[C@@H]1C[C@@]23SCCC[C@@H]2NCO[C@]3(C(=O)O)CS1 | 0.0 |

C6H14N2 (±0.18 kcal/mol):

| isomer | relative enthalpy (kcal/mol) |
| --- | --- |
| CCC/C(CN)=N/C | 2.9 |
| CCC/C(CN)=N\C | 0.0 |

C10H14ClO2P (±0.6 kcal/mol):

| isomer | relative enthalpy (kcal/mol) |
| --- | --- |
| CP(C)CO[C@@H](O)c1cccc(Cl)c1 | 11.8 |
| CP(C)C(O)(O)Cc1ccc(Cl)cc1 | 0.0 |